# Calculated conformers (isolated molecules, atoms numbered as in the SMILES, hydrogens last, ±0.4 kJ/mol)

## CCc1nc(S(C)(=O)=O)co1

| conformer | shape | ΔE (kJ/mol) |
| --- | --- | --- |
| 1 | C1-C2-C3-N4 0°; N4-C5-S6-C7 59° | 0.0 |
| 2 | C1-C2-C3-N4 108°; N4-C5-S6-C7 59° | 1.0 |
| 3 | C1-C2-C3-N4 112°; N4-C5-S6-C7 -59° | 1.2 |
| 4 | C1-C2-C3-N4 74°; N4-C5-S6-C7 -61° | 3.1 |

## CCc1nc(SC)co1

| conformer | shape | ΔE (kJ/mol) |
| --- | --- | --- |
| 1 | C1-C2-C3-N4 1°; N4-C5-S6-C7 -53° | 0.0 |
| 2 | C1-C2-C3-N4 113°; N4-C5-S6-C7 -54° | 0.9 |
| 3 | C1-C2-C3-N4 -118°; N4-C5-S6-C7 -55° | 1.0 |
| 4 | C1-C2-C3-N4 107°; N4-C5-S6-C7 52° | 1.0 |
| 5 | C1-C2-C3-N4 -112°; N4-C5-S6-C7 -180° | 3.4 |

## CN(C)c1coc(C(N)=O)n1

| conformer | shape | ΔE (kJ/mol) |
| --- | --- | --- |
| 1 | C1-N2-C4-C5 143°; O6-C7-C8-N9 -179°; C7-C8-N9-H19 -178° | 0.0 |
| 2 | C1-N2-C4-C5 -12°; O6-C7-C8-N9 -3°; C7-C8-N9-H19 179° | 11.3 |

## CN(C)c1coc(C2CC2)n1

| conformer | shape | ΔE (kJ/mol) |
| --- | --- | --- |
| 1 | C1-N2-C4-C5 -143°; O6-C7-C8-C9 137° | 0.0 |
| 2 | C1-N2-C4-C5 143°; O6-C7-C8-C9 34° | 1.1 |